Computed enthalpies of isomers (isolated molecules, 298.15 K, machine-learned potential, ±1.1 kJ/mol):

**C10H8N2O3**

| isomer | ΔH relative to the lowest isomer listed (kJ/mol) |
| --- | --- |
| N#Cc1ccc(C/C(=N\O)C(=O)O)cc1 | 0.0 |
| N#Cc1ccc(C/C(=N/O)C(=O)O)cc1 | 15.3 |

**C10H17F3N2O2S**

| isomer | ΔH relative to the lowest isomer listed (kJ/mol) |
| --- | --- |
| NN[C@@H]1CCC[C@@H]2C[C@H](OC(F)(F)F)OC[C@H]2S1 | 0.0 |
| NN[C@@H]1CCC[C@@H]2C[C@@H](OC(F)(F)F)OC[C@@H]2S1 | 1.0 |
| NN[C@@H]1CCC[C@H]2C[C@@H](OC(F)(F)F)OC[C@@H]2S1 | 5.3 |
| NN[C@@H]1CCC[C@@H]2C[C@@H](OC(F)(F)F)OC[C@H]2S1 | 5.5 |